## Geometry and vibrations, calculated (isolated molecules, Å, at the energy minimum)

### C1CC[C@@H]2S[C@@H]3SCN[C@]32CC1, C9H15NS2

Vibrational wavenumbers, cm⁻¹: 101, 131, 156, 186, 258, 277, 284, 302, 358, 368, 408, 428, 474, 482, 543, 571, 646, 678, 701, 751, 805, 847, 855, 860, 903, 918, 953, 955, 993, 1020, 1037, 1062, 1068, 1103, 1116, 1126, 1150, 1154, 1196, 1228, 1235, 1253, 1274, 1295, 1302, 1315, 1326, 1358, 1374, 1380, 1392, 1400, 1406, 1461, 1487, 1492, 1494, 1500, 1506, 1523, 3015, 3023, 3029, 3039, 3040, 3042, 3064, 3068, 3076, 3087, 3089, 3095, 3110, 3162, 3500
Zero-point energy: 146.8 kcal/mol
Entropy at 298.15 K (vibrations below 60 cm^-1 counted as 60): 420.4 J/(mol K)
Rotational constants (GHz): 1.147, 0.658, 0.498

27
C1CC[C@@H]2S[C@@H]3SCN[C@]32CC1 C9H15NS2
C -1.4299 1.0648 0.3317
C 1.4064 0.3147 1.6297
C 0.0279 0.2173 2.2906
H 1.8037 -1.4926 0.5051
C -0.3242 0.9529 -0.7194
H -0.4773 2.2465 1.8547
H 0.4295 1.7264 -0.5741
H -0.2284 -2.3604 -0.7746
H -2.0540 0.1716 0.2785
H -1.8916 -0.6151 -2.3903
C 0.3581 -0.4209 -0.7144
N -0.6672 -1.4545 -0.8951
H 1.6365 1.3665 1.4504
H -0.7451 1.1309 -1.7083
C -0.9527 1.2648 1.7671
H 0.1477 0.3638 3.3650
H -1.8287 1.2877 2.4184
C 1.3279 -0.6856 -1.8589
H 1.6649 -1.7197 -1.7715
C -1.0721 -1.3205 -2.2933
H -1.3586 -2.2838 -2.7018
H -0.3861 -0.7867 2.1568
S 2.6470 0.2421 -0.9838
H 2.1776 -0.0616 2.3030
H -2.0660 1.9114 0.0663
S 0.3545 -0.6024 -3.3592
C 1.5005 -0.4577 0.3275

### C1CC[C@@H]2S[C@H]3SCN[C@]32CC1, C9H15NS2

Vibrational wavenumbers, cm⁻¹: 54, 131, 162, 178, 210, 272, 298, 316, 348, 366, 412, 451, 487, 530, 547, 659, 696, 699, 745, 758, 791, 820, 822, 840, 858, 912, 930, 960, 985, 1005, 1036, 1055, 1070, 1113, 1117, 1127, 1145, 1164, 1184, 1207, 1226, 1232, 1256, 1282, 1296, 1307, 1319, 1349, 1374, 1383, 1387, 1393, 1414, 1479, 1485, 1496, 1496, 1501, 1509, 1526, 3025, 3029, 3036, 3042, 3049, 3059, 3066, 3066, 3075, 3089, 3091, 3104, 3113, 3154, 3497
Zero-point energy: 146.8 kcal/mol
Entropy at 298.15 K (vibrations below 60 cm^-1 counted as 60): 424.1 J/(mol K)
Rotational constants (GHz): 1.272, 0.618, 0.500

27
C1CC[C@@H]2S[C@H]3SCN[C@]32CC1 C9H15NS2
H -1.3513 0.9065 -1.0864
N -0.0222 1.5202 0.9606
C 1.7955 -0.0470 1.5617
C -0.7593 -0.8703 -2.1328
S 2.7952 -0.2709 0.0457
C 1.1364 0.0316 -0.6771
H -1.1890 -1.8367 -2.4053
H 1.8042 -0.9205 2.2082
H -2.6861 -0.0573 -1.6702
H 0.6903 -2.0283 -0.9983
C -0.5923 -0.8676 1.0227
H -0.8249 -0.8179 2.0905
H -0.6664 1.4908 1.7435
H 1.1075 0.9827 -1.2108
H -0.6835 -0.2956 -3.0581
H 0.7571 3.2997 1.7700
C 0.6485 -1.0988 -1.5657
C 0.4746 0.1706 0.7285
C -1.7040 -0.1196 -1.1973
S 2.0923 1.4236 2.5395
C 1.0898 2.3665 1.3264
H -2.3712 -1.6862 0.1341
H -2.5733 -0.0627 0.7425
C -1.8830 -0.7112 0.2000
H 1.3592 -1.2224 -2.3852
H 1.7091 2.5721 0.4547
H -0.1535 -1.8511 0.8591

### C1CC[C@@H]2SC[C@@H]2NC1, C7H13NS

Vibrational wavenumbers, cm⁻¹: 67, 159, 226, 264, 276, 316, 388, 406, 495, 516, 585, 718, 744, 752, 799, 835, 888, 903, 928, 949, 992, 1022, 1054, 1074, 1109, 1124, 1159, 1173, 1198, 1215, 1236, 1251, 1281, 1307, 1338, 1344, 1368, 1387, 1392, 1403, 1411, 1473, 1478, 1485, 1490, 1494, 1503, 2959, 2971, 3013, 3029, 3040, 3068, 3070, 3076, 3077, 3082, 3093, 3143, 3532
Zero-point energy: 123.1 kcal/mol
Entropy at 298.15 K (vibrations below 60 cm^-1 counted as 60): 375.4 J/(mol K)
Rotational constants (GHz): 2.614, 1.087, 0.836

22
C1CC[C@@H]2SC[C@@H]2NC1 C7H13NS
N -0.3727 -0.2752 -1.3262
C 1.1341 1.5483 -0.6226
H 1.3053 2.6187 -0.7623
H -1.0203 1.6781 -0.7812
H -2.1786 -0.4078 -0.2106
H -0.3181 -2.7688 -0.6544
H -2.0966 -2.8078 -0.4781
H 1.4983 -0.9053 0.5722
H 1.2894 -0.4218 2.2476
C -0.1837 1.1757 -1.2884
H 0.5225 1.8646 1.4171
C -1.1776 -2.3269 -0.1556
C -0.5357 -0.5612 1.1780
H -1.0898 0.1625 1.7750
C 0.9442 -0.2330 1.2292
H -0.1703 1.5427 -2.3148
H 1.9302 1.0211 -1.1523
H 2.2197 1.4955 1.2155
H -0.8196 -0.5432 -2.1926
C -1.1516 -0.7958 -0.2223
S -0.9505 -2.2877 1.6613
C 1.2214 1.2273 0.8656

### C1CC[C@@H]2SC[C@@H]3NCNC[C@@H]3[C@H]2SC1, C11H20N2S2

Vibrational wavenumbers, cm⁻¹: 62, 69, 117, 150, 169, 194, 212, 240, 265, 297, 323, 339, 342, 353, 394, 424, 440, 494, 498, 526, 562, 656, 679, 732, 749, 779, 791, 802, 814, 837, 861, 870, 921, 937, 956, 977, 994, 998, 1016, 1034, 1075, 1087, 1105, 1124, 1138, 1146, 1150, 1166, 1172, 1184, 1203, 1228, 1234, 1255, 1260, 1262, 1291, 1310, 1327, 1337, 1343, 1352, 1368, 1374, 1385, 1390, 1395, 1400, 1407, 1415, 1466, 1479, 1482, 1486, 1488, 1495, 1497, 1503, 1507, 2998, 3015, 3016, 3024, 3025, 3034, 3036, 3045, 3047, 3051, 3062, 3067, 3078, 3087, 3094, 3101, 3116, 3124, 3503, 3513
Zero-point energy: 194.7 kcal/mol
Entropy at 298.15 K (vibrations below 60 cm^-1 counted as 60): 483.3 J/(mol K)
Rotational constants (GHz): 0.803, 0.366, 0.282

35
C1CC[C@@H]2SC[C@@H]3NCNC[C@@H]3[C@H]2SC1 C11H20N2S2
H -0.5132 -1.5462 -0.1499
S -1.7383 0.3500 1.5007
H 1.4743 2.0943 3.8239
H -0.9637 1.4294 -0.4015
H 1.6105 -1.0236 -1.0198
H 1.9763 0.6256 3.0221
C -0.5037 -0.6464 -0.7765
H 1.8046 2.6498 1.5708
H -1.8440 -2.6218 -2.2110
H -2.6428 -0.7519 -1.0188
C -0.0598 0.6205 3.7103
C -0.7320 -0.4040 2.8035
H -0.6062 -0.7213 -4.0290
H 0.8268 -2.6113 -2.3464
N -1.7775 -1.7157 -2.6602
C 0.8604 0.9929 0.5974
H 0.2796 1.1495 -2.6710
H 0.2609 0.1155 4.6254
C 0.7736 -0.7047 -1.6439
C -0.5405 0.5826 0.1480
H -0.0141 -1.0957 2.3586
H 1.9405 0.5915 -2.8988
H 0.0605 2.6373 1.7457
H -0.8138 1.3546 4.0008
C -0.5685 -1.6531 -3.4616
C 1.1294 0.6762 -2.1792
H -0.5666 -2.4762 -4.1730
N 0.6904 -1.6843 -2.7306
H -1.4358 -1.0042 3.3791
C 1.1471 1.3342 3.1122
H 1.4131 0.0962 0.8874
H -1.8407 0.2897 -2.1817
C -1.7607 -0.6655 -1.6525
S 1.7282 1.7370 -0.8292
C 0.9457 1.9989 1.7488